## Calculated bonds broken and formed (isolated molecules, 298.15 K, bond dissociation enthalpies in kJ/mol, ±3 kJ/mol)

NC(=O)c1cccc(OCc2ccccc2)c1 + [H][H] -> Cc1ccccc1 + NC(=O)c1cccc(O)c1; broken C-O in NC(=O)c1cccc(OCc2ccccc2)c1 232.6, H-H in [H][H] 435.4; formed C-H in Cc1ccccc1 374.7, O-H in NC(=O)c1cccc(O)c1 370.9; ΔH 668.0 - 745.6 = -77.6 kJ/mol